Bond lengths and angles, computed (gas phase, atoms numbered as in the SMILES, hydrogens last)

O=C(O)[C@@]12CCC[C@@H]1[C@H](F)NC2

bond: length (Å)
- O1=C2: 1.204
- C2-O3: 1.352
- C2-C4: 1.511
- C4-C5: 1.542
- C5-C6: 1.526
- C6-C7: 1.535
- C7-C8: 1.538
- C8-C9: 1.520
- C9-F10: 1.421
- C9-N11: 1.410
- N11-C12: 1.466
- C8-C4: 1.550
- C12-C4: 1.542

angle: value (degrees)
- O1-C2-O3: 121.9
- O1-C2-C4: 126.3
- O3-C2-C4: 111.7
- C2-C4-C5: 108.6
- C2-C4-C8: 111.1
- C2-C4-C12: 112.2
- C5-C4-C8: 103.7
- C5-C4-C12: 115.4
- C8-C4-C12: 105.6
- C4-C5-C6: 103.3
- C5-C6-C7: 103.4
- C6-C7-C8: 104.9
- C7-C8-C9: 117.4
- C7-C8-C4: 107.2

O=C(O)[C@@]12CCC[C@H]1[C@@H](F)NC2

bond: length (Å)
- O1=C2: 1.203
- C2-O3: 1.338
- C2-C4: 1.542
- C4-C5: 1.526
- C5-C6: 1.561
- C6-C7: 1.558
- C7-C8: 1.514
- C8-C9: 1.509
- C9-F10: 1.392
- C9-N11: 1.447
- N11-C12: 1.484
- C8-C4: 1.540
- C12-C4: 1.523

angle: value (degrees)
- O1-C2-O3: 120.4
- O1-C2-C4: 121.8
- O3-C2-C4: 117.8
- C2-C4-C5: 108.4
- C2-C4-C8: 113.8
- C2-C4-C12: 111.4
- C5-C4-C8: 99.4
- C5-C4-C12: 124.2
- C8-C4-C12: 98.7
- C4-C5-C6: 103.5
- C5-C6-C7: 107.1
- C6-C7-C8: 100.9
- C7-C8-C9: 129.8
- C7-C8-C4: 104.1

O=C(O)[C@@]12CCC[C@H]1[C@H](F)NC2

bond: length (Å)
- O1=C2: 1.202
- C2-O3: 1.339
- C2-C4: 1.543
- C4-C5: 1.524
- C5-C6: 1.562
- C6-C7: 1.559
- C7-C8: 1.515
- C8-C9: 1.513
- C9-F10: 1.393
- C9-N11: 1.455
- N11-C12: 1.484
- C8-C4: 1.537
- C12-C4: 1.527

angle: value (degrees)
- O1-C2-O3: 120.6
- O1-C2-C4: 122.1
- O3-C2-C4: 117.3
- C2-C4-C5: 108.5
- C2-C4-C8: 112.2
- C2-C4-C12: 111.9
- C5-C4-C8: 99.6
- C5-C4-C12: 124.6
- C8-C4-C12: 98.7
- C4-C5-C6: 103.4
- C5-C6-C7: 107.1
- C6-C7-C8: 100.6
- C7-C8-C9: 130.8
- C7-C8-C4: 103.9

O=C(O)[C@@]12CCC[C@@H]1C2

bond: length (Å)
- O1=C2: 1.206
- C2-O3: 1.355
- C2-C4: 1.472
- C4-C5: 1.513
- C5-C6: 1.535
- C6-C7: 1.536
- C7-C8: 1.513
- C8-C9: 1.491
- C8-C4: 1.524
- C9-C4: 1.513

angle: value (degrees)
- O1-C2-O3: 121.9
- O1-C2-C4: 125.0
- O3-C2-C4: 113.1
- C2-C4-C5: 118.1
- C2-C4-C8: 120.6
- C2-C4-C9: 119.7
- C5-C4-C8: 108.0
- C5-C4-C9: 117.2
- C8-C4-C9: 58.8
- C4-C5-C6: 104.5
- C5-C6-C7: 105.0
- C6-C7-C8: 104.7
- C7-C8-C9: 118.0
- C7-C8-C4: 107.1

O=C(O)[C@@]12CCC[C@@H]1C[C@H](COC1CCCCCC1)S2

bond: length (Å)
- O1=C2: 1.204
- C2-O3: 1.349
- C2-C4: 1.508
- C4-C5: 1.532
- C5-C6: 1.525
- C6-C7: 1.535
- C7-C8: 1.550
- C8-C9: 1.525
- C9-C10: 1.528
- C10-C11: 1.519
- C11-O12: 1.410
- O12-C13: 1.426
- C13-C14: 1.527
- C14-C15: 1.528
- C15-C16: 1.525
- C16-C17: 1.528
- C17-C18: 1.531
- C18-C19: 1.529
- C10-S20: 1.821
- C8-C4: 1.541
- C19-C13: 1.522
- S20-C4: 1.840

angle: value (degrees)
- O1-C2-O3: 122.6
- O1-C2-C4: 125.8
- O3-C2-C4: 111.7
- C2-C4-C5: 114.0
- C2-C4-C8: 113.0
- C2-C4-S20: 106.1
- C5-C4-C8: 105.6
- C5-C4-S20: 111.5
- C8-C4-S20: 106.7
- C4-C5-C6: 103.0
- C5-C6-C7: 103.9
- C6-C7-C8: 106.7
- C7-C8-C9: 117.0
- C7-C8-C4: 105.0

O=C(O)[C@@]12CCC[C@H]3SCC[C@@]31OCNC2

bond: length (Å)
- O1=C2: 1.204
- C2-O3: 1.334
- C2-C4: 1.563
- C4-C5: 1.527
- C5-C6: 1.555
- C6-C7: 1.558
- C7-C8: 1.512
- C8-S9: 1.805
- S9-C10: 1.847
- C10-C11: 1.546
- C11-C12: 1.540
- C12-O13: 1.444
- O13-C14: 1.459
- C14-N15: 1.436
- N15-C16: 1.470
- C12-C4: 1.543
- C16-C4: 1.536
- C12-C8: 1.536

angle: value (degrees)
- O1-C2-O3: 120.6
- O1-C2-C4: 118.7
- O3-C2-C4: 120.7
- C2-C4-C5: 104.1
- C2-C4-C12: 116.2
- C2-C4-C16: 102.7
- C5-C4-C12: 108.4
- C5-C4-C16: 120.2
- C12-C4-C16: 105.6
- C4-C5-C6: 109.3
- C5-C6-C7: 114.1
- C6-C7-C8: 105.4
- C7-C8-S9: 124.8
- C7-C8-C12: 115.2